## Effects of one substituent, calculated (isolated molecules, 298.15 K, machine-learned potential, ±2 kJ/mol)

### Bond dissociation enthalpy

{"substituent": "dimethylamino", "molecule": "CN(C)COC(=O)c1cccc(C(C)(C)C)c1", "product": "CN(C)COC(=O)c1[c]c(C(C)(C)C)ccc1 + [H]", "bond_dissociation_enthalpy_kj_per_mol": 469.6}
{"substituent": "carbamoyl", "molecule": "CC(C)(C)c1cccc(C(=O)OCC(N)=O)c1", "product": "CC(C)(C)c1[c]c(C(=O)OCC(N)=O)ccc1 + [H]", "bond_dissociation_enthalpy_kj_per_mol": 469.6}
{"substituent": "bromo", "molecule": "CC(C)(C)c1cccc(C(=O)OCBr)c1", "product": "CC(C)(C)c1[c]c(C(=O)OCBr)ccc1 + [H]", "bond_dissociation_enthalpy_kj_per_mol": 470.4}
{"substituent": "trifluoromethyl", "molecule": "CC(C)(C)c1cccc(C(=O)OCC(F)(F)F)c1", "product": "CC(C)(C)c1[c]c(C(=O)OCC(F)(F)F)ccc1 + [H]", "bond_dissociation_enthalpy_kj_per_mol": 470.7}
{"substituent": "acetyl", "molecule": "CC(=O)COC(=O)c1cccc(C(C)(C)C)c1", "product": "CC(=O)COC(=O)c1[c]c(C(C)(C)C)ccc1 + [H]", "bond_dissociation_enthalpy_kj_per_mol": 470.7}

{"substituent": "cyano", "molecule": "N#CC(=O)CC(=O)S", "product": "[CH2]C(=O)C#N + O=[C]S", "bond_dissociation_enthalpy_kj_per_mol": 293.6}
{"substituent": "chloromethyl", "molecule": "O=C(S)CC(=O)CCl", "product": "O=[C]S + [CH2]C(=O)CCl", "bond_dissociation_enthalpy_kj_per_mol": 307.5}
{"substituent": "allyl", "molecule": "C=CCC(=O)CC(=O)S", "product": "[CH2]C(=O)CC=C + O=[C]S", "bond_dissociation_enthalpy_kj_per_mol": 308.8}
{"substituent": "phenyl", "molecule": "O=C(S)CC(=O)c1ccccc1", "product": "O=[C]S + [CH2]C(=O)c1ccccc1", "bond_dissociation_enthalpy_kj_per_mol": 312.0}
{"substituent": "methoxy", "molecule": "COC(=O)CC(=O)S", "product": "[CH2]C(=O)OC + O=[C]S", "bond_dissociation_enthalpy_kj_per_mol": 312.6}

### Proton affinity

{"substituent": "hydroxy", "molecule": "C#CCCC(O)O", "product": "C#CCCC(O)[OH2+]", "proton_affinity_kj_per_mol": 819.2}
{"substituent": "H", "molecule": "C#CCCCO", "product": "C#CCCC[OH2+]", "proton_affinity_kj_per_mol": 823.1}
{"substituent": "phenoxy", "molecule": "C#CCCC(O)Oc1ccccc1", "product": "C#CCCC([OH2+])Oc1ccccc1", "proton_affinity_kj_per_mol": 836.4}
{"substituent": "ethyl", "molecule": "C#CCCC(O)CC", "product": "C#CCCC([OH2+])CC", "proton_affinity_kj_per_mol": 839.6}
{"substituent": "hydroxymethyl", "molecule": "C#CCCC(O)CO", "product": "C#CCCC([OH2+])CO", "proton_affinity_kj_per_mol": 854.9}